Conformers, calculated (isolated molecules, atoms numbered as in the SMILES, hydrogens last, machine-learned potential, ±0.4 kJ/mol)

CC(=O)c1nsc(F)c1C:

conformer: shape; relative energy (kJ/mol)
1: C1-C2-C4-N5 0°; 0.0
2: C1-C2-C4-N5 -149°; 29.2

CSc1cccc(NCC(C)=O)c1:

conformer: shape | relative energy (kJ/mol)
1: C1-S2-C3-C4 1°; C6-C7-N8-C9 -164°; C7-N8-C9-C10 162°; N8-C9-C10-C11 169° | 0.0
2: C1-S2-C3-C4 -178°; C6-C7-N8-C9 -20°; C7-N8-C9-C10 -158°; N8-C9-C10-C11 -170° | 0.9
3: C1-S2-C3-C4 -66°; C6-C7-N8-C9 162°; C7-N8-C9-C10 -159°; N8-C9-C10-C11 -170° | 4.9
4: C1-S2-C3-C4 -60°; C6-C7-N8-C9 -21°; C7-N8-C9-C10 -160°; N8-C9-C10-C11 -170° | 5.5
5: C1-S2-C3-C4 0°; C6-C7-N8-C9 -167°; C7-N8-C9-C10 -78°; N8-C9-C10-C11 -27° | 6.9

O=C(O)/C=C/[C@H](O)Cc1ccccc1:

1: O1-C2-O3-H15 0°; O1-C2-C4-C5 0°; C4-C5-C6-O7 3°; C5-C6-O7-H19 -176°; C5-C6-C8-C9 -178° | 0.0
2: O1-C2-O3-H15 -1°; O1-C2-C4-C5 178°; C4-C5-C6-O7 0°; C5-C6-O7-H19 -73°; C5-C6-C8-C9 67° | 3.1
3: O1-C2-O3-H15 0°; O1-C2-C4-C5 -1°; C4-C5-C6-O7 8°; C5-C6-O7-H19 61°; C5-C6-C8-C9 -63° | 5.5
4: O1-C2-O3-H15 0°; O1-C2-C4-C5 1°; C4-C5-C6-O7 11°; C5-C6-O7-H19 59°; C5-C6-C8-C9 58° | 6.5
5: O1-C2-O3-H15 0°; O1-C2-C4-C5 -179°; C4-C5-C6-O7 -127°; C5-C6-O7-H19 57°; C5-C6-C8-C9 -67° | 6.9

CCc1cccc(C(=O)NCS)c1:

1: C1-C2-C3-C4 93°; C6-C7-C8-O9 159°; C7-C8-N10-C11 -174°; C8-N10-C11-S12 75°; N10-C11-S12-H25 -69° | 0.0
2: C1-C2-C3-C4 87°; C6-C7-C8-O9 -158°; C7-C8-N10-C11 174°; C8-N10-C11-S12 -75°; N10-C11-S12-H25 69° | 0.0
3: C1-C2-C3-C4 -88°; C6-C7-C8-O9 -21°; C7-C8-N10-C11 -173°; C8-N10-C11-S12 74°; N10-C11-S12-H25 -69° | 0.8
4: C1-C2-C3-C4 90°; C6-C7-C8-O9 -158°; C7-C8-N10-C11 177°; C8-N10-C11-S12 170°; N10-C11-S12-H25 -70° | 8.4